# Enthalpies of isomers (computed, gas phase, 298.15 K)

## C10H12O2S2 (±0.03 eV)

isomer: enthalpy above the lowest of these (eV)
CSCOC(=O)c1cccc(SC)c1: 0.000
CS(=O)(=O)C/C=C/c1cccc(S)c1: 0.769
CS(=O)(=O)c1cccc(/C=C/CS)c1: 0.879
C[S@@](=O)[C@H]1CC[C@@H](c2cccs2)C1=O: 0.983

## C10H16O3S (±0.01 eV)

COC(=O)[C@@]12OCCCC[C@@H]1CCS2: 0.000
COC(=O)[C@@]12OCCCC[C@H]1CCS2: 0.109